Bond lengths and angles, computed (isolated molecules, atoms numbered as in the SMILES, hydrogens last):

**C#CC[C@@H](CN)NC(C)=O**

| bond | length (Å) |
| --- | --- |
| C1#C2 | 1.206 |
| C2-C3 | 1.462 |
| C3-C4 | 1.538 |
| C4-C5 | 1.528 |
| C5-N6 | 1.462 |
| C4-N7 | 1.443 |
| N7-C8 | 1.354 |
| C8-C9 | 1.508 |
| C8=O10 | 1.222 |
| C1-H11 | 1.062 |
| C3-H12 | 1.092 |
| C3-H13 | 1.090 |
| C4-H14 | 1.091 |
| C5-H15 | 1.095 |
| C5-H16 | 1.090 |
| N6-H17 | 1.010 |
| N6-H18 | 1.011 |
| N7-H19 | 1.007 |
| C9-H20 | 1.088 |
| C9-H21 | 1.088 |
| C9-H22 | 1.087 |

| angle | value (degrees) |
| --- | --- |
| C1-C2-C3 | 179.6 |
| C2-C3-C4 | 114.7 |
| C3-C4-C5 | 114.1 |
| C3-C4-N7 | 112.1 |
| C5-C4-N7 | 108.5 |
| C4-C5-N6 | 111.5 |
| C4-N7-C8 | 121.7 |
| N7-C8-C9 | 115.8 |
| N7-C8-O10 | 122.2 |
| C9-C8-O10 | 122.1 |

**C#CC[C@@H](CN)c1ccc(C)cc1**

| bond | length (Å) |
| --- | --- |
| C1#C2 | 1.206 |
| C2-C3 | 1.462 |
| C3-C4 | 1.539 |
| C4-C5 | 1.533 |
| C5-N6 | 1.455 |
| C4-C7 | 1.509 |
| C7:C8 | 1.393 |
| C8:C9 | 1.391 |
| C9:C10 | 1.393 |
| C10-C11 | 1.502 |
| C10:C12 | 1.395 |
| C12:C13 | 1.389 |
| C13:C7 | 1.397 |
| C1-H14 | 1.061 |
| C3-H15 | 1.092 |
| C3-H16 | 1.091 |
| C4-H17 | 1.094 |
| C5-H18 | 1.093 |
| C5-H19 | 1.090 |
| N6-H20 | 1.012 |
| N6-H21 | 1.013 |
| C8-H22 | 1.083 |
| C9-H23 | 1.083 |
| C11-H24 | 1.091 |
| C11-H25 | 1.088 |
| C11-H26 | 1.089 |
| C12-H27 | 1.083 |
| C13-H28 | 1.083 |

| angle | value (degrees) |
| --- | --- |
| C1-C2-C3 | 178.5 |
| C2-C3-C4 | 112.7 |
| C3-C4-C5 | 110.9 |
| C3-C4-C7 | 110.4 |
| C5-C4-C7 | 111.9 |
| C4-C5-N6 | 115.6 |
| C4-C7-C8 | 120.9 |
| C4-C7-C13 | 121.2 |
| C8-C7-C13 | 117.9 |
| C7-C8-C9 | 121.1 |
| C8-C9-C10 | 121.0 |
| C9-C10-C11 | 121.1 |
| C9-C10-C12 | 117.9 |
| C11-C10-C12 | 121.0 |

**C#CC[C@@H](F)CN**

| bond | length (Å) |
| --- | --- |
| C1#C2 | 1.205 |
| C2-C3 | 1.460 |
| C3-C4 | 1.521 |
| C4-F5 | 1.398 |
| C4-C6 | 1.512 |
| C6-N7 | 1.457 |
| C1-H8 | 1.061 |
| C3-H9 | 1.089 |
| C3-H10 | 1.089 |
| C4-H11 | 1.091 |
| C6-H12 | 1.095 |
| C6-H13 | 1.090 |
| N7-H14 | 1.009 |
| N7-H15 | 1.011 |

| angle | value (degrees) |
| --- | --- |
| C1-C2-C3 | 178.0 |
| C2-C3-C4 | 111.1 |
| C3-C4-F5 | 107.3 |
| C3-C4-C6 | 114.1 |
| F5-C4-C6 | 107.8 |
| C4-C6-N7 | 110.1 |

**C#CCC[C@@H](C=O)CN**

| bond | length (Å) |
| --- | --- |
| C1#C2 | 1.206 |
| C2-C3 | 1.462 |
| C3-C4 | 1.530 |
| C4-C5 | 1.532 |
| C5-C6 | 1.505 |
| C6=O7 | 1.209 |
| C5-C8 | 1.522 |
| C8-N9 | 1.461 |
| C1-H10 | 1.061 |
| C3-H11 | 1.090 |
| C3-H12 | 1.090 |
| C4-H13 | 1.089 |
| C4-H14 | 1.092 |
| C5-H15 | 1.097 |
| C6-H16 | 1.106 |
| C8-H17 | 1.094 |
| C8-H18 | 1.090 |
| N9-H19 | 1.012 |
| N9-H20 | 1.010 |

| angle | value (degrees) |
| --- | --- |
| C1-C2-C3 | 178.3 |
| C2-C3-C4 | 112.8 |
| C3-C4-C5 | 113.1 |
| C4-C5-C6 | 108.1 |
| C4-C5-C8 | 114.1 |
| C6-C5-C8 | 111.8 |
| C5-C6-O7 | 124.9 |
| C5-C8-N9 | 110.8 |

**C#CCC[C@@H](CN)C(F)F**

| bond | length (Å) |
| --- | --- |
| C1#C2 | 1.206 |
| C2-C3 | 1.462 |
| C3-C4 | 1.533 |
| C4-C5 | 1.531 |
| C5-C6 | 1.527 |
| C6-N7 | 1.464 |
| C5-C8 | 1.510 |
| C8-F9 | 1.361 |
| C8-F10 | 1.364 |
| C1-H11 | 1.062 |
| C3-H12 | 1.091 |
| C3-H13 | 1.088 |
| C4-H14 | 1.091 |
| C4-H15 | 1.093 |
| C5-H16 | 1.095 |
| C6-H17 | 1.093 |
| C6-H18 | 1.090 |
| N7-H19 | 1.011 |
| N7-H20 | 1.013 |
| C8-H21 | 1.090 |

| angle | value (degrees) |
| --- | --- |
| C1-C2-C3 | 178.0 |
| C2-C3-C4 | 112.1 |
| C3-C4-C5 | 114.7 |
| C4-C5-C6 | 114.2 |
| C4-C5-C8 | 108.9 |
| C6-C5-C8 | 110.3 |
| C5-C6-N7 | 110.6 |
| C5-C8-F9 | 111.1 |
| C5-C8-F10 | 110.6 |
| F9-C8-F10 | 106.6 |

**C#CCC[C@@H](CN)CC#C**

| bond | length (Å) |
| --- | --- |
| C1#C2 | 1.206 |
| C2-C3 | 1.462 |
| C3-C4 | 1.532 |
| C4-C5 | 1.525 |
| C5-C6 | 1.524 |
| C6-N7 | 1.464 |
| C5-C8 | 1.535 |
| C8-C9 | 1.463 |
| C9#C10 | 1.206 |
| C1-H11 | 1.061 |
| C3-H12 | 1.090 |
| C3-H13 | 1.091 |
| C4-H14 | 1.092 |
| C4-H15 | 1.092 |
| C5-H16 | 1.092 |
| C6-H17 | 1.091 |
| C6-H18 | 1.096 |
| N7-H19 | 1.011 |
| N7-H20 | 1.010 |
| C8-H21 | 1.090 |
| C8-H22 | 1.091 |
| C10-H23 | 1.061 |

| angle | value (degrees) |
| --- | --- |
| C1-C2-C3 | 178.3 |
| C2-C3-C4 | 112.9 |
| C3-C4-C5 | 114.7 |
| C4-C5-C6 | 109.3 |
| C4-C5-C8 | 112.5 |
| C6-C5-C8 | 111.5 |
| C5-C6-N7 | 111.6 |
| C5-C8-C9 | 113.0 |
| C8-C9-C10 | 178.2 |